## Electron affinities of radicals, calculated (isolated molecules, 298.15 K, ±0.5 kcal/mol)

radical: anion | electron affinity (kcal/mol)
- [CH2]C(=O)c1nc(O)co1: [CH2-]C(=O)c1nc(O)co1 | 52.8
- CC(=O)c1nc([O])co1: CC(=O)c1nc([O-])co1 | 59.6